A distorted molecule: computed positions (Å) and forces (eV/Å, ±0.009); atoms in the order of the SMILES, hydrogens last

CS(=O)(=O)C[C@@H](C=O)c1cccs1

Energy above the relaxed shape: 2.339 eV

| atom | x (Å) | y (Å) | z (Å) | Fx (eV/Å) | Fy (eV/Å) | Fz (eV/Å) |
| --- | --- | --- | --- | --- | --- | --- |
| C1 | 0.835 | 1.826 | 1.295 | 3.860 | 1.455 | -0.296 |
| S2 | 1.299 | 1.914 | -0.418 | -9.913 | -5.036 | 0.437 |
| O3 | 2.464 | 2.552 | -0.485 | 8.113 | 4.197 | -0.838 |
| O4 | 0.121 | 2.373 | -1.142 | 1.070 | -0.008 | 0.368 |
| C5 | 1.458 | 0.155 | -0.905 | 6.237 | 3.042 | 0.090 |
| C6 | 0.289 | -0.510 | -1.240 | -3.274 | -3.935 | -2.467 |
| C7 | 0.595 | -1.889 | -2.045 | 1.153 | 1.402 | 2.589 |
| O8 | 1.729 | -2.289 | -2.100 | -0.230 | -0.246 | -0.716 |
| C9 | -0.674 | -0.851 | -0.158 | -2.306 | 1.745 | -0.432 |
| C10 | -1.997 | -0.306 | 0.002 | 5.978 | -6.215 | 5.253 |
| C11 | -2.506 | -0.693 | 1.299 | -1.015 | 1.441 | -2.757 |
| C12 | -1.708 | -1.489 | 1.967 | 2.048 | -3.400 | 4.086 |
| S13 | -0.164 | -1.821 | 1.140 | -1.693 | 0.221 | 0.903 |
| H14 | 1.686 | 1.337 | 1.827 | -0.531 | 0.646 | -0.283 |
| H15 | 0.024 | 1.248 | 1.423 | -3.102 | -1.656 | 0.357 |
| H16 | 0.729 | 2.878 | 1.575 | -0.140 | -0.343 | 0.223 |
| H17 | 2.093 | -0.313 | -0.137 | -0.340 | -0.013 | -0.053 |
| H18 | 2.222 | 0.286 | -1.787 | -1.548 | -0.434 | 1.246 |
| H19 | -0.240 | 0.024 | -1.984 | -0.841 | 1.002 | -0.660 |
| H20 | -0.272 | -2.498 | -2.264 | -0.521 | -0.171 | -0.572 |
| H21 | -2.410 | 0.359 | -0.523 | -2.952 | 4.934 | -4.492 |
| H22 | -3.477 | -0.346 | 1.562 | -0.485 | -0.068 | 0.645 |
| H23 | -1.890 | -2.030 | 3.016 | 0.431 | 1.438 | -2.631 |